Reaction enthalpies from bond strengths (computed, gas phase, 298.15 K, bond dissociation enthalpies in kJ/mol, ±2 kJ/mol):

OCC1CCC(Cc2ccccc2)C1 + [H][H] → c1ccc(CC2CCCC2)cc1 + CO
Broken: C-C in OCC1CCC(Cc2ccccc2)C1 349, H-H in [H][H] 435
Formed: C-H in c1ccc(CC2CCCC2)cc1 402, C-H in CO 402
ΔH = 784 - 804 = -20 kJ/mol

SC1CCC(c2ccccc2)C1 + F → Fc1ccccc1 + SC1CCCC1
Broken: C-C in SC1CCC(c2ccccc2)C1 416, F-H in F 570
Formed: C-F in Fc1ccccc1 530, C-H in SC1CCCC1 403
ΔH = 986 - 933 = 53 kJ/mol